# Enthalpies of homolysis, calculated (isolated molecules, 298.15 K, ±0.02 eV)

## CCNC(=O)NC1CC1

bond,radicals formed,enthalpy of homolysis (eV)
C-H,CCNC(=O)NC1[CH]C1 + [H],4.765
N-H,CC[N]C(=O)NC1CC1 + [H],4.492
C-H,[CH2]CNC(=O)NC1CC1 + [H],4.432
C-H,CCNC(=O)N[C]1CC1 + [H],4.343
C-N,CCNC([NH])=O + [CH]1CC1,4.339
N-H,CCNC(=O)[N]C1CC1 + [H],4.158
C-N,CC[NH] + O=[C]NC1CC1,4.127
C-H,C[CH]NC(=O)NC1CC1 + [H],4.050
C-N,[CH2]C + [NH]C(=O)NC1CC1,3.979
C-N,CCN[C]=O + [NH]C1CC1,3.883
C-C,[CH3] + [CH2]NC(=O)NC1CC1,3.644

## C=C(COC=CC#N)c1ccccc1

bond,radicals formed,enthalpy of homolysis (eV)
C-C,[CH]=COCC(=C)c1ccccc1 + [C]#N,5.854
C-C,C=[C]COC=CC#N + [c]1ccccc1,4.963
C-H,C=C(COC=CC#N)c1cc[c]cc1 + [H],4.902
C-H,C=C(COC=CC#N)c1c[c]ccc1 + [H],4.892
C-H,[CH]=C(COC=CC#N)c1ccccc1 + [H],4.872
C-H,C=C(COC=CC#N)c1[c]cccc1 + [H],4.856
C-H,C=C(CO[C]=CC#N)c1ccccc1 + [H],4.769
C-H,C=C(COC=[C]C#N)c1ccccc1 + [H],4.652
C-O,C=C(C[O])c1ccccc1 + [CH]=CC#N,4.577
C-C,C=[C]c1ccccc1 + [CH2]OC=CC#N,3.994
C-H,C=C([CH]OC=CC#N)c1ccccc1 + [H],3.681
C-O,[CH2]C(=C)c1ccccc1 + N#CC=C[O],2.224

## COC(=O)c1csc(C#N)n1

bond,radicals formed,enthalpy of homolysis (eV)
C-C,COC(=O)c1cs[c]n1 + [C]#N,5.516
C-H,COC(=O)c1[c]sc(C#N)n1 + [H],5.225
C-C,CO[C]=O + N#Cc1n[c]cs1,4.664
C-O,C[O] + N#Cc1nc([C]=O)cs1,4.400
C-H,[CH2]OC(=O)c1csc(C#N)n1 + [H],4.317
C-O,[CH3] + N#Cc1nc(C([O])=O)cs1,3.894

## CS(=O)(=O)c1csc(N)n1

bond,radicals formed,enthalpy of homolysis (eV)
C-H,CS(=O)(=O)c1[c]sc(N)n1 + [H],5.255
C-N,CS(=O)(=O)c1cs[c]n1 + [NH2],4.670
C-H,[CH2]S(=O)(=O)c1csc(N)n1 + [H],4.542
N-H,CS(=O)(=O)c1csc([NH])n1 + [H],3.920
C-S,C[S](=O)=O + Nc1n[c]cs1,3.618
C-S,[CH3] + Nc1nc([S](=O)=O)cs1,3.184

## CC(=O)OC(NC(=O)c1ccccc1)C(C)=O

bond,radicals formed,enthalpy of homolysis (eV)
C-H,CC(=O)OC(NC(=O)c1c[c]ccc1)C(C)=O + [H],4.904
C-H,CC(=O)OC(NC(=O)c1cc[c]cc1)C(C)=O + [H],4.896
C-H,CC(=O)OC(NC(=O)c1[c]cccc1)C(C)=O + [H],4.822
N-H,CC(=O)OC([N]C(=O)c1ccccc1)C(C)=O + [H],4.724
C-C,CC(=O)OC(N[C]=O)C(C)=O + [c]1ccccc1,4.456
C-H,[CH2]C(=O)OC(NC(=O)c1ccccc1)C(C)=O + [H],4.276
C-N,CC(=O)OC([NH])C(C)=O + O=[C]c1ccccc1,4.223
C-O,C[C]=O + CC(=O)C([O])NC(=O)c1ccccc1,4.150
C-H,[CH2]C(=O)C(NC(=O)c1ccccc1)OC(C)=O + [H],4.148
C-C,[CH3] + CC(=O)C(NC(=O)c1ccccc1)O[C]=O,4.116
C-N,CC(=O)[CH]OC(C)=O + [NH]C(=O)c1ccccc1,3.811
C-C,CC(=O)OC([C]=O)NC(=O)c1ccccc1 + [CH3],3.794
C-H,CC(=O)O[C](NC(=O)c1ccccc1)C(C)=O + [H],3.681
C-C,CC(=O)O[CH]NC(=O)c1ccccc1 + C[C]=O,3.456
C-O,CC([O])=O + CC(=O)[CH]NC(=O)c1ccccc1,3.063

## CC(CCBr)C(F)(F)F

bond,radicals formed,enthalpy of homolysis (eV)
C-F,CC(CCBr)[C](F)F + [F],5.531
C-H,[CH2]C(CCBr)C(F)(F)F + [H],4.454
C-C,C[CH]CCBr + F[C](F)F,4.333
C-H,C[C](CCBr)C(F)(F)F + [H],4.323
C-H,CC(C[CH]Br)C(F)(F)F + [H],4.275
C-H,CC([CH]CBr)C(F)(F)F + [H],4.212
C-C,[CH3] + FC(F)(F)[CH]CCBr,3.982
C-C,[CH2]C(C)C(F)(F)F + [CH2]Br,3.917
C-C,C[CH]C(F)(F)F + [CH2]CBr,3.810
C-Br,[CH2]CC(C)C(F)(F)F + [Br],3.077